# Enthalpies of homolysis, computed (gas phase, 298.15 K, machine-learned potential, ±0.5 kcal/mol)

## CC(C)N1CCC(C#N)CC1

bond: radicals formed | enthalpy of homolysis (kcal/mol)
C-C: CC(C)N1CC[CH]CC1 + [C]#N | 120.7
C-H: CC(C)N1C[CH]C(C#N)CC1 + [H] | 102.0
C-H: [CH2]C(C)N1CCC(C#N)CC1 + [H] | 101.2
C-H: C[C](C)N1CCC(C#N)CC1 + [H] | 92.7
C-H: CC(C)N1[CH]CC(C#N)CC1 + [H] | 91.3
C-H: CC(C)N1CC[C](C#N)CC1 + [H] | 90.6
C-C: [CH3] + C[CH]N1CCC(C#N)CC1 | 81.5
C-N: C[CH]C + N#CC1CC[N]CC1 | 79.3

## C=Cc1cc(=O)c2ccccc2o1

C-C: [CH]=C + O=c1c[c]oc2ccccc12 | 119.1
C-H: C=Cc1[c]c(=O)c2ccccc2o1 + [H] | 116.8
C-H: C=Cc1cc(=O)c2[c]cccc2o1 + [H] | 115.4
C-H: C=Cc1cc(=O)c2ccc[c]c2o1 + [H] | 115.1
C-H: C=Cc1cc(=O)c2c[c]ccc2o1 + [H] | 113.6
C-H: C=Cc1cc(=O)c2cc[c]cc2o1 + [H] | 113.1
C-H: [CH]=Cc1cc(=O)c2ccccc2o1 + [H] | 112.8
C-H: C=[C]c1cc(=O)c2ccccc2o1 + [H] | 106.6

## CC(F)CC(N)=O

C-F: C[CH]CC(N)=O + [F] | 115.3
N-H: CC(F)CC([NH])=O + [H] | 113.0
C-H: [CH2]C(F)CC(N)=O + [H] | 103.2
C-N: CC(F)C[C]=O + [NH2] | 99.9
C-H: C[C](F)CC(N)=O + [H] | 98.1
C-H: CC(F)[CH]C(N)=O + [H] | 96.5
C-C: [CH3] + NC(=O)C[CH]F | 92.9
C-C: [CH2]C(C)F + N[C]=O | 88.8
C-C: C[CH]F + [CH2]C(N)=O | 88.4

## C#CCN(C)C(=O)CS(C)(=O)=O

C-H: [C]#CCN(C)C(=O)CS(C)(=O)=O + [H] | 133.5
C-C: [C]#C + [CH2]N(C)C(=O)CS(C)(=O)=O | 116.1
C-H: C#CCN(C)C(=O)CS([CH2])(=O)=O + [H] | 104.5
C-H: C#CCN(C)C(=O)[CH]S(C)(=O)=O + [H] | 101.9
C-N: C#CC[N]C + CS(=O)(=O)C[C]=O | 96.1
C-H: C#CCN([CH2])C(=O)CS(C)(=O)=O + [H] | 93.9
C-N: C#CC[N]C(=O)CS(C)(=O)=O + [CH3] | 91.6
C-C: C#CCN(C)[C]=O + [CH2]S(C)(=O)=O | 89.1
C-H: C#C[CH]N(C)C(=O)CS(C)(=O)=O + [H] | 82.8
C-N: C#C[CH2] + C[N]C(=O)CS(C)(=O)=O | 77.8
C-S: C#CCN(C)C(=O)C[S](=O)=O + [CH3] | 74.7
C-S: C#CCN(C)C([CH2])=O + C[S](=O)=O | 69.4

## Cc1nnccc1NCN

C-H: Cc1nnc[c]c1NCN + [H] | 110.7
C-H: Cc1nn[c]cc1NCN + [H] | 108.6
C-N: Cc1[c]ccnn1 + [NH]CN | 101.7
N-H: Cc1nnccc1NC[NH] + [H] | 101.4
C-C: [CH3] + NCNc1[c]nncc1 | 99.9
N-H: Cc1nnccc1[N]CN + [H] | 93.1
C-H: [CH2]c1nnccc1NCN + [H] | 91.9
C-H: Cc1nnccc1N[CH]N + [H] | 90.4
C-N: [CH2]Nc1ccnnc1C + [NH2] | 80.3
C-N: Cc1nnccc1[NH] + [CH2]N | 74.3

## CC(C)(C)C(CO)C(=O)NC[N+](=O)[O-]

N-H: CC(C)(C)C(CO)C(=O)[N]C[N+](=O)[O-] + [H] | 113.1
O-H: CC(C)(C)C(C[O])C(=O)NC[N+](=O)[O-] + [H] | 106.6
C-H: [CH2]C(C)(C)C(CO)C(=O)NC[N+](=O)[O-] + [H] | 101.9
C-N: CC(C)(C)C(CO)C([NH])=O + [CH2][N+](=O)[O-] | 99.9
C-N: CC(C)(C)C([C]=O)CO + [NH]C[N+](=O)[O-] | 97.6
C-O: [CH2]C(C(=O)NC[N+](=O)[O-])C(C)(C)C + [OH] | 96.3
C-H: CC(C)(C)[C](CO)C(=O)NC[N+](=O)[O-] + [H] | 95.0
C-H: CC(C)(C)C([CH]O)C(=O)NC[N+](=O)[O-] + [H] | 93.9
C-C: CC(C)(C)[CH]CO + O=[C]NC[N+](=O)[O-] | 92.3
C-H: CC(C)(C)C(CO)C(=O)N[CH][N+](=O)[O-] + [H] | 89.2
C-C: [CH3] + C[C](C)C(CO)C(=O)NC[N+](=O)[O-] | 85.4
C-C: CC(C)(C)[CH]C(=O)NC[N+](=O)[O-] + [CH2]O | 82.0
C-C: C[C](C)C + O=C([CH]CO)NC[N+](=O)[O-] | 81.6
C-N: [CH2]NC(=O)C(CO)C(C)(C)C + O=[N+][O-] | 56.7

## CC(=O)N1CCC(F)CC1

C-F: CC(=O)N1CC[CH]CC1 + [F] | 115.1
C-H: CC(=O)N1C[CH]C(F)CC1 + [H] | 101.6
C-H: [CH2]C(=O)N1CCC(F)CC1 + [H] | 99.0
C-H: CC(=O)N1CC[C](F)CC1 + [H] | 98.8
C-H: CC(=O)N1[CH]CC(F)CC1 + [H] | 94.3
C-N: C[C]=O + FC1CC[N]CC1 | 91.3
C-C: [CH3] + O=[C]N1CCC(F)CC1 | 86.0

## CN(C)C(N)C(=O)NCO

N-H: CN(C)C(N)C(=O)[N]CO + [H] | 111.3
O-H: CN(C)C(N)C(=O)NC[O] + [H] | 107.5
C-N: CN(C)C(N)[C]=O + [NH]CO | 101.4
C-N: CN(C)C(N)C([NH])=O + [CH2]O | 101.1
N-H: CN(C)C([NH])C(=O)NCO + [H] | 101.0
C-H: [CH2]N(C)C(N)C(=O)NCO + [H] | 94.9
C-H: CN(C)C(N)C(=O)N[CH]O + [H] | 92.6
C-O: [CH2]NC(=O)C(N)N(C)C + [OH] | 92.4
C-C: CN(C)[CH]N + O=[C]NCO | 84.7
C-H: CN(C)[C](N)C(=O)NCO + [H] | 83.5
C-N: [CH3] + C[N]C(N)C(=O)NCO | 80.5
C-N: CN(C)[CH]C(=O)NCO + [NH2] | 78.3
C-N: C[N]C + N[CH]C(=O)NCO | 69.7